Geometry of C=C/C=C(/CC#N)C(=O)Cc1ccccc1, C14H13NO, computed (isolated molecules, Å, at the energy minimum)

Rotational constants (GHz): 0.678, 0.373, 0.333

29
C=C/C=C(/CC#N)C(=O)Cc1ccccc1
C -1.273 3.821 -1.276
C -0.471 2.978 -0.614
C 0.219 1.883 -1.276
C 0.985 0.960 -0.675
C 1.761 -0.103 -1.415
C 1.577 -0.050 -2.861
N 1.405 0.012 -4.003
C 1.213 0.899 0.808
O 2.339 0.946 1.255
C 0.013 0.595 1.685
C -0.383 -0.836 1.406
C 0.334 -1.883 1.985
C 0.024 -3.203 1.680
C -1.002 -3.490 0.784
C -1.717 -2.451 0.198
C -1.408 -1.130 0.507
H -1.769 4.637 -0.773
H -1.443 3.708 -2.338
H -0.305 3.130 0.445
H 0.125 1.847 -2.357
H 2.821 0.006 -1.182
H 1.460 -1.093 -1.062
H 0.309 0.730 2.724
H -0.817 1.257 1.447
H 1.139 -1.659 2.673
H 0.582 -4.006 2.140
H -1.242 -4.516 0.545
H -2.514 -2.667 -0.498
H -1.962 -0.323 0.047